Reaction enthalpies from bond strengths (calculated, isolated molecules, 298.15 K, bond dissociation enthalpies in kJ/mol, ±2 kJ/mol)

CN(C)c1ccon1 + N (ammonia) -> Nc1ccon1 + CNC (dimethylamine): ΔH 25 kJ/mol
  broken: C-N in CN(C)c1ccon1 429, N-H in N (ammonia) 449
  formed: C-N in Nc1ccon1 460, N-H in CNC (dimethylamine) 393